Reaction thermochemistry, calculated (isolated molecules, 298.15 K, machine-learned potential, ±3 kJ/mol):

reaction: type; reaction enthalpy (kJ/mol)
C=CC=C=Cc1ccc(N)cc1 + O (water) = C=CC(O)C=Cc1ccc(N)cc1: addition of water to the C=C bond; -68
C=CC=C=Cc1ccc(N)cc1 + ClCl (chlorine) = C=CC=C=Cc1ccc(N)c(Cl)c1 + Cl (hydrogen chloride): chlorination of the aromatic ring; -128